Calculated conformers (isolated molecules, atoms numbered as in the SMILES, hydrogens last, from a machine-learned potential, ±0.1 kcal/mol)

CN(C)CNS(=O)(=O)CC(F)(F)F:

{"conformer": "1", "shape": "C1-N2-C4-N5 -164°; N2-C4-N5-S6 74°; C4-N5-S6-O7 37°; N5-S6-C9-C10 -75°; S6-C9-C10-F11 168°", "relative_energy_kcal_per_mol": 0.00}
{"conformer": "2", "shape": "C1-N2-C4-N5 72°; N2-C4-N5-S6 -110°; C4-N5-S6-O7 11°; N5-S6-C9-C10 68°; S6-C9-C10-F11 67°", "relative_energy_kcal_per_mol": 1.93}
{"conformer": "3", "shape": "C1-N2-C4-N5 -70°; N2-C4-N5-S6 147°; C4-N5-S6-O7 -179°; N5-S6-C9-C10 63°; S6-C9-C10-F11 65°", "relative_energy_kcal_per_mol": 2.42}
{"conformer": "4", "shape": "C1-N2-C4-N5 73°; N2-C4-N5-S6 -173°; C4-N5-S6-O7 -139°; N5-S6-C9-C10 -71°; S6-C9-C10-F11 -67°", "relative_energy_kcal_per_mol": 3.06}
{"conformer": "5", "shape": "C1-N2-C4-N5 -167°; N2-C4-N5-S6 -142°; C4-N5-S6-O7 -152°; N5-S6-C9-C10 73°; S6-C9-C10-F11 72°", "relative_energy_kcal_per_mol": 3.25}

CN(C)CNS(=O)(=O)CCl:

{"conformer": "1", "shape": "C1-N2-C4-N5 -72°; N2-C4-N5-S6 -74°; C4-N5-S6-O7 -171°; N5-S6-C9-Cl10 61°", "relative_energy_kcal_per_mol": 0.00}
{"conformer": "2", "shape": "C1-N2-C4-N5 165°; N2-C4-N5-S6 154°; C4-N5-S6-O7 177°; N5-S6-C9-Cl10 54°", "relative_energy_kcal_per_mol": 2.19}
{"conformer": "3", "shape": "C1-N2-C4-N5 64°; N2-C4-N5-S6 153°; C4-N5-S6-O7 142°; N5-S6-C9-Cl10 62°", "relative_energy_kcal_per_mol": 2.68}
{"conformer": "4", "shape": "C1-N2-C4-N5 73°; N2-C4-N5-S6 -168°; C4-N5-S6-O7 -8°; N5-S6-C9-Cl10 -60°", "relative_energy_kcal_per_mol": 2.68}

CN(C)CNS(=O)(=O)CN:

{"conformer": "1", "shape": "C1-N2-C4-N5 68°; N2-C4-N5-S6 95°; C4-N5-S6-O7 151°; N5-S6-C9-N10 68°; S6-C9-N10-H22 64°; hydrogen bond N10-H···N2 2.20 Å", "relative_energy_kcal_per_mol": 0.00}
{"conformer": "2", "shape": "C1-N2-C4-N5 -65°; N2-C4-N5-S6 126°; C4-N5-S6-O7 12°; N5-S6-C9-N10 -60°; S6-C9-N10-H22 61°", "relative_energy_kcal_per_mol": 1.62}
{"conformer": "3", "shape": "C1-N2-C4-N5 71°; N2-C4-N5-S6 -174°; C4-N5-S6-O7 -152°; N5-S6-C9-N10 64°; S6-C9-N10-H22 57°", "relative_energy_kcal_per_mol": 2.40}
{"conformer": "4", "shape": "C1-N2-C4-N5 -167°; N2-C4-N5-S6 -170°; C4-N5-S6-O7 -2°; N5-S6-C9-N10 -61°; S6-C9-N10-H22 -57°", "relative_energy_kcal_per_mol": 2.87}
{"conformer": "5", "shape": "C1-N2-C4-N5 70°; N2-C4-N5-S6 -164°; C4-N5-S6-O7 -150°; N5-S6-C9-N10 -176°; S6-C9-N10-H22 58°", "relative_energy_kcal_per_mol": 2.89}

CN(C)CNS(=O)(=O)CS(C)(=O)=O:

{"conformer": "1", "shape": "C1-N2-C4-N5 -161°; N2-C4-N5-S6 70°; C4-N5-S6-O7 169°; N5-S6-C9-S10 -67°; S6-C9-S10-C11 -75°; hydrogen bond N5-H···O13 2.26 Å", "relative_energy_kcal_per_mol": 0.00}
{"conformer": "2", "shape": "C1-N2-C4-N5 -62°; N2-C4-N5-S6 -123°; C4-N5-S6-O7 173°; N5-S6-C9-S10 -63°; S6-C9-S10-C11 -75°; hydrogen bond N5-H···O13 2.23 Å", "relative_energy_kcal_per_mol": 2.16}
{"conformer": "3", "shape": "C1-N2-C4-N5 63°; N2-C4-N5-S6 113°; C4-N5-S6-O7 17°; N5-S6-C9-S10 -61°; S6-C9-S10-C11 -76°", "relative_energy_kcal_per_mol": 3.18}
{"conformer": "4", "shape": "C1-N2-C4-N5 166°; N2-C4-N5-S6 147°; C4-N5-S6-O7 -45°; N5-S6-C9-S10 62°; S6-C9-S10-C11 74°", "relative_energy_kcal_per_mol": 3.48}
{"conformer": "5", "shape": "C1-N2-C4-N5 -165°; N2-C4-N5-S6 -154°; C4-N5-S6-O7 48°; N5-S6-C9-S10 -62°; S6-C9-S10-C11 -74°", "relative_energy_kcal_per_mol": 3.49}

CN(C)CNS(C)(=O)=O:

{"conformer": "1", "shape": "C1-N2-C4-N5 69°; N2-C4-N5-S6 74°; C4-N5-S6-C7 -75°", "relative_energy_kcal_per_mol": 0.00}
{"conformer": "2", "shape": "C1-N2-C4-N5 63°; N2-C4-N5-S6 112°; C4-N5-S6-C7 83°", "relative_energy_kcal_per_mol": 0.41}
{"conformer": "3", "shape": "C1-N2-C4-N5 -165°; N2-C4-N5-S6 -105°; C4-N5-S6-C7 -105°", "relative_energy_kcal_per_mol": 0.55}
{"conformer": "4", "shape": "C1-N2-C4-N5 64°; N2-C4-N5-S6 -124°; C4-N5-S6-C7 107°", "relative_energy_kcal_per_mol": 0.59}
{"conformer": "5", "shape": "C1-N2-C4-N5 -167°; N2-C4-N5-S6 -172°; C4-N5-S6-C7 94°", "relative_energy_kcal_per_mol": 1.29}

CN(C)CS(=O)(=O)NCC(=O)O:

{"conformer": "1", "shape": "C1-N2-C4-S5 -85°; N2-C4-S5-O6 -166°; C4-S5-N8-C9 73°; S5-N8-C9-C10 -96°; N8-C9-C10-O11 156°", "relative_energy_kcal_per_mol": 0.00}
{"conformer": "2", "shape": "C1-N2-C4-S5 144°; N2-C4-S5-O6 -171°; C4-S5-N8-C9 95°; S5-N8-C9-C10 147°; N8-C9-C10-O11 -7°", "relative_energy_kcal_per_mol": 0.28}
{"conformer": "3", "shape": "C1-N2-C4-S5 75°; N2-C4-S5-O6 -71°; C4-S5-N8-C9 78°; S5-N8-C9-C10 -111°; N8-C9-C10-O11 -163°; hydrogen bond O12-H···N2 1.84 Å", "relative_energy_kcal_per_mol": 0.37}
{"conformer": "4", "shape": "C1-N2-C4-S5 74°; N2-C4-S5-O6 -162°; C4-S5-N8-C9 83°; S5-N8-C9-C10 -95°; N8-C9-C10-O11 1°", "relative_energy_kcal_per_mol": 0.83}
{"conformer": "5", "shape": "C1-N2-C4-S5 70°; N2-C4-S5-O6 70°; C4-S5-N8-C9 -73°; S5-N8-C9-C10 95°; N8-C9-C10-O11 2°", "relative_energy_kcal_per_mol": 1.06}